Calculated reaction thermochemistry (gas phase, 298.15 K, from a machine-learned potential, ±0.03 eV):

{"reaction": "O=CC1=CCCC1B(O)O + bromine (BrBr) → O=CC1(Br)C(Br)CCC1B(O)O", "type": "addition of bromine to the C=C bond", "heat_of_reaction_ev": -1.008}
{"reaction": "NC(Cl)C(=O)NCC(F)(F)F + water (O) → NC(Cl)C(=O)O + NCC(F)(F)F", "type": "hydrolysis of the C(=O)-N bond", "heat_of_reaction_ev": 0.224}